## Conformers of C#Cc1cc(F)cc(SC)c1 (calculated, isolated molecules, atoms numbered as in the SMILES, hydrogens last, ±0.4 kJ/mol)

conformer: shape, relative energy (kJ/mol)
1: C7-C8-S9-C10 -179°, 0.00
2: C7-C8-S9-C10 -1°, 0.16